## Calculated geometry (isolated molecules, Å, at the energy minimum)

### Cc1nc([C@H](O)[P@](C)CNN)c2c(Cl)c(/C=N\O)cc(C)c2n1, C14H19ClN5O2P

42
Cc1nc([C@H](O)[P@](C)CNN)c2c(Cl)c(/C=N\O)cc(C)c2n1 C14H19ClN5O2P
C 0.69 -3.11 -2.62
C 0.50 -2.23 -1.42
N -0.77 -1.83 -1.17
C -1.02 -1.07 -0.13
C -2.43 -0.53 -0.13
O -3.22 -1.20 -1.07
P -2.33 1.33 -0.48
C -4.13 1.61 -0.63
C -1.85 1.31 -2.28
N -0.55 1.90 -2.58
N 0.47 1.23 -1.84
C 0.03 -0.72 0.79
C -0.09 -0.01 2.02
Cl -1.63 0.32 2.74
C 1.03 0.39 2.72
C 0.89 1.07 4.02
N 1.56 2.07 4.47
O 2.48 2.56 3.54
C 2.31 0.06 2.23
C 2.49 -0.69 1.10
C 3.85 -1.09 0.62
C 1.33 -1.10 0.37
N 1.55 -1.86 -0.73
H 1.72 -3.42 -2.70
H 0.04 -3.98 -2.54
H 0.40 -2.56 -3.52
H -2.89 -0.62 0.85
H -2.59 -1.73 -1.59
H -4.60 1.51 0.35
H -4.58 0.90 -1.32
H -4.30 2.63 -0.99
H -2.61 1.88 -2.83
H -1.86 0.29 -2.66
H -0.57 2.88 -2.33
H 1.33 1.32 -2.35
H 0.60 1.66 -0.93
H 0.15 0.72 4.72
H 2.85 3.31 4.00
H 3.17 0.38 2.80
H 4.61 -0.67 1.27
H 3.95 -2.18 0.60
H 4.01 -0.75 -0.40

Rotational constants (GHz): 0.288, 0.199, 0.152

### Cc1nc([C@H](O)[P@@](C)CNN)c2c(Cl)c(/C=N/O)cc(C)c2n1, C14H19ClN5O2P

42
Cc1nc([C@H](O)[P@@](C)CNN)c2c(Cl)c(/C=N/O)cc(C)c2n1 C14H19ClN5O2P
C -3.07 2.80 -1.16
C -1.78 2.06 -0.97
N -1.87 0.72 -0.82
C -0.78 -0.00 -0.70
C -1.08 -1.44 -0.34
O -2.44 -1.74 -0.58
P -0.53 -1.68 1.45
C -1.91 -0.82 2.30
C -1.00 -3.45 1.66
N -2.42 -3.74 1.59
N -2.62 -5.15 1.71
C 0.52 0.61 -0.76
C 1.79 -0.03 -0.76
Cl 1.93 -1.75 -0.95
C 2.96 0.70 -0.69
C 4.27 0.06 -0.66
N 5.32 0.77 -0.77
O 6.46 -0.02 -0.68
C 2.88 2.12 -0.67
C 1.70 2.79 -0.75
C 1.64 4.28 -0.78
C 0.49 2.03 -0.81
N -0.66 2.74 -0.92
H -2.88 3.86 -1.26
H -3.73 2.62 -0.31
H -3.58 2.43 -2.05
H -0.48 -2.12 -0.93
H -2.87 -0.88 -0.68
H -2.89 -1.14 1.93
H -1.80 0.25 2.17
H -1.85 -1.05 3.36
H -0.64 -3.77 2.65
H -0.40 -4.01 0.92
H -2.78 -3.38 0.71
H -2.55 -5.60 0.80
H -3.56 -5.30 2.05
H 4.35 -1.02 -0.53
H 7.18 0.61 -0.78
H 3.81 2.66 -0.61
H 1.02 4.66 0.03
H 2.64 4.70 -0.70
H 1.19 4.63 -1.71

Rotational constants (GHz): 0.287, 0.159, 0.112

### Cc1nc([C@H](O)[P@@](C)CNN)c2c(Cl)c(/C=N\O)cc(C)c2n1, C14H19ClN5O2P

42
Cc1nc([C@H](O)[P@@](C)CNN)c2c(Cl)c(/C=N\O)cc(C)c2n1 C14H19ClN5O2P
C 2.05 3.36 -2.33
C 1.58 2.30 -1.39
N 1.86 1.02 -1.74
C 1.54 0.04 -0.92
C 1.68 -1.31 -1.57
O 2.69 -1.31 -2.56
P 0.07 -1.71 -2.48
C 0.42 -3.50 -2.73
C -1.19 -1.87 -1.13
N -1.78 -0.58 -0.84
N -2.88 -0.64 0.07
C 0.97 0.31 0.36
C 0.70 -0.60 1.42
Cl 1.40 -2.19 1.47
C -0.08 -0.24 2.49
C -0.35 -1.19 3.59
N -1.49 -1.48 4.09
O -2.54 -0.82 3.42
C -0.57 1.09 2.58
C -0.24 2.04 1.66
C -0.70 3.46 1.79
C 0.56 1.66 0.55
N 0.89 2.64 -0.33
H 3.14 3.31 -2.41
H 1.64 3.18 -3.32
H 1.75 4.34 -1.97
H 1.91 -2.10 -0.87
H 2.70 -0.40 -2.89
H 1.33 -3.59 -3.32
H -0.40 -3.96 -3.29
H 0.54 -4.03 -1.78
H -0.75 -2.27 -0.22
H -1.92 -2.61 -1.48
H -2.14 -0.17 -1.70
H -2.50 -0.63 1.01
H -3.38 -1.52 -0.04
H 0.47 -1.71 4.06
H -3.31 -1.14 3.89
H -1.19 1.34 3.43
H 0.14 4.14 1.83
H -1.30 3.58 2.69
H -1.30 3.75 0.93

Rotational constants (GHz): 0.282, 0.214, 0.161

### Cc1nc([C@H](O)c2ccccc2)ns1, C10H10N2OS

24
Cc1nc([C@H](O)c2ccccc2)ns1 C10H10N2OS
C -1.35 1.63 3.48
C -0.32 0.83 2.76
N -0.59 -0.00 1.78
C 0.59 -0.56 1.35
C 0.60 -1.54 0.21
O 1.85 -2.19 0.14
C 0.26 -0.82 -1.08
C 1.26 -0.45 -1.97
C 0.94 0.23 -3.14
C -0.38 0.56 -3.42
C -1.39 0.19 -2.53
C -1.07 -0.50 -1.37
N 1.71 -0.22 1.94
S 1.35 0.88 3.11
H -1.89 2.25 2.77
H -0.90 2.26 4.24
H -2.06 0.96 3.96
H -0.17 -2.29 0.41
H 2.45 -1.73 0.74
H 2.28 -0.72 -1.76
H 1.73 0.51 -3.83
H -0.63 1.09 -4.33
H -2.42 0.43 -2.75
H -1.85 -0.78 -0.67

Rotational constants (GHz): 1.133, 0.394, 0.336

### Cc1nc(C)c(CNO)c(SCN)n1, C8H14N4OS

28
Cc1nc(C)c(CNO)c(SCN)n1 C8H14N4OS
C 1.12 0.83 3.21
C 0.60 0.25 1.94
N 0.33 -1.05 1.92
C -0.18 -1.56 0.79
C -0.47 -3.03 0.78
C -0.42 -0.76 -0.33
C -0.96 -1.33 -1.61
N 0.16 -1.82 -2.42
O -0.39 -2.14 -3.71
C -0.06 0.59 -0.21
S -0.24 1.65 -1.60
C 0.45 3.21 -0.93
N -0.32 3.90 0.06
N 0.44 1.10 0.91
H 0.29 1.24 3.79
H 1.82 1.64 3.01
H 1.60 0.06 3.81
H -1.55 -3.20 0.77
H -0.05 -3.48 1.67
H -0.05 -3.50 -0.11
H -1.62 -2.17 -1.41
H -1.54 -0.58 -2.15
H 0.76 -1.02 -2.61
H -0.10 -3.04 -3.85
H 1.43 2.97 -0.53
H 0.57 3.83 -1.82
H -0.38 3.32 0.89
H -1.25 4.09 -0.27

Rotational constants (GHz): 0.694, 0.520, 0.313